**Tautomeric equilibria, calculated (gas phase, 298.15 K, ±0.016 eV)**

| tautomer A | tautomer B | ΔH (A to B) (eV) | ΔG (A to B) (eV) |
| --- | --- | --- | --- |
| O=Cc1cc(Cl)n[nH]1 | O=Cc1cc(Cl)[nH]n1 | 0.057 | 0.053 |
| OC=C1C=C(Cl)N=N1 | O=Cc1cc(Cl)[nH]n1 | -0.944 | -0.955 |
| O=CC1C=C(Cl)N=N1 | O=Cc1cc(Cl)[nH]n1 | -1.342 | -1.318 |